Bonds broken and formed (calculated, isolated molecules, 298.15 K, bond dissociation enthalpies in kJ/mol, ±2 kJ/mol)

CC(=O)NCSC(=O)Cc1ccc(Cl)cc1 + [H][H] → C + O=CNCSC(=O)Cc1ccc(Cl)cc1; broken C-C in CC(=O)NCSC(=O)Cc1ccc(Cl)cc1 376, H-H in [H][H] 435; formed C-H in C 438, C-H in O=CNCSC(=O)Cc1ccc(Cl)cc1 397; ΔH 811 - 835 = -24 kJ/mol

CC(=O)SCBr + O → CC(=O)SCO + Br; broken C-Br in CC(=O)SCBr 260, O-H in O 496; formed C-O in CC(=O)SCO 377, Br-H in Br 365; ΔH 756 - 742 = 14 kJ/mol